Electron affinities of radicals (calculated, isolated molecules, 298.15 K, machine-learned potential, ±0.5 kcal/mol)

radical	anion	electron affinity (kcal/mol)
O=C([CH]Br)NCCc1ccccc1	O=C([CH-]Br)NCCc1ccccc1	44.0
O=C([CH]Br)NCF	O=C([CH-]Br)NCF	49.8
O=C([CH]Br)NCO	O=C([CH-]Br)NCO	49.8
O=C([CH]Br)NCCO	O=C([CH-]Br)NCCO	51.9
O=C([CH]B(O)O)NCc1ccccc1	O=C([CH-]B(O)O)NCc1ccccc1	55.7
O=C([CH]B(O)O)NCc1cccs1	O=C([CH-]B(O)O)NCc1cccs1	56.5
[O]CCNC(=O)CBr	O=C(CBr)NCC[O-]	60.7
[O]CNC(=O)CBr	O=C(CBr)NC[O-]	63.2
O=C(CBr)[N]CCc1ccccc1	O=C(CBr)[N-]CCc1ccccc1	74.2
O=C(CBr)[N]CF	O=C(CBr)[N-]CF	77.6
O=C(CB(O)O)[N]Cc1ccccc1	O=C(CB(O)O)[N-]Cc1ccccc1	77.9
O=C(CBr)[N]CO	O=C(CBr)[N-]CO	78.1
O=C(CBr)[N]CCO	O=C(CBr)[N-]CCO	78.9
O=C(CB(O)O)[N]Cc1cccs1	O=C(CB(O)O)[N-]Cc1cccs1	79.0
[O]B(O)CC(=O)NCc1ccccc1	O=C(CB([O-])O)NCc1ccccc1	87.4
[O]B(O)CC(=O)NCc1cccs1	O=C(CB([O-])O)NCc1cccs1	87.6